Distorted molecules: computed positions (Å), relaxed positions (Å), forces (eV/Å, ±0.009) and work on the way back, half of force times distance (eV); atoms in the order of the SMILES, hydrogens last

C=C/C=C(/C=O)C(=O)OC

18
positions, relaxed positions, forces, work
C 2.839 1.406 1.622 2.831 1.405 1.607 0.030 -1.105 -0.984 0.008
C 1.649 1.077 1.076 1.627 1.078 1.112 -0.369 1.028 1.119 0.025
C 1.495 -0.039 0.213 1.496 -0.061 0.233 0.777 -0.184 0.170 0.004
C 0.416 -0.556 -0.364 0.385 -0.553 -0.363 -2.440 1.169 0.035 0.040
C 0.555 -1.722 -1.214 0.549 -1.758 -1.225 0.089 -2.507 -0.764 0.049
O 1.605 -2.341 -1.364 1.618 -2.302 -1.399 -0.417 0.775 0.098 0.011
C -0.973 0.071 -0.176 -0.958 0.049 -0.191 1.742 -0.830 -0.522 0.026
O -1.206 1.061 0.450 -1.210 1.058 0.421 -0.260 0.642 0.511 -0.008
O -1.891 -0.628 -0.831 -1.906 -0.675 -0.813 -0.309 -0.581 -0.133 0.015
C -3.217 -0.151 -0.681 -3.230 -0.146 -0.685 -1.390 -0.314 -0.119 0.008
H 2.912 2.250 2.268 2.957 2.252 2.266 0.254 0.291 0.357 0.006
H 3.723 0.793 1.368 3.712 0.829 1.358 -0.418 0.605 0.300 0.012
H 0.759 1.638 1.366 0.747 1.652 1.353 0.328 -0.118 -0.274 -0.001
H 2.378 -0.599 0.005 2.408 -0.610 0.017 0.788 -0.292 -0.170 0.012
H -0.358 -2.181 -1.686 -0.359 -2.137 -1.707 0.499 0.831 0.344 0.014
H -3.540 -0.158 0.380 -3.522 -0.113 0.360 0.400 0.207 -0.638 0.015
H -3.887 -0.852 -1.236 -3.867 -0.824 -1.242 0.776 0.547 0.364 0.014
H -3.296 0.848 -1.120 -3.276 0.857 -1.101 -0.082 -0.165 0.303 0.001

Sum of the work: 0.251 eV. Energy above the relaxed shape: 0.248 eV

OCc1ccncn1

14
positions, relaxed positions, forces, work
O 2.593 -0.746 0.210 2.593 -0.746 0.210 0.044 -0.001 0.021 0.000
C 1.652 0.056 0.866 1.652 0.056 0.866 0.034 -0.122 -0.145 0.000
C 0.306 0.029 0.189 0.306 0.029 0.189 1.118 -0.047 0.446 0.000
C -0.787 0.744 0.671 -0.787 0.744 0.671 5.324 -0.528 1.826 0.000
C -1.788 0.535 -0.103 -1.967 0.640 -0.041 -10.731 5.948 3.228 1.373
N -2.078 -0.106 -1.147 -2.078 -0.106 -1.147 1.292 -2.624 -3.072 0.000
C -0.977 -0.745 -1.519 -0.977 -0.745 -1.519 0.467 -1.063 -1.286 0.000
N 0.212 -0.717 -0.909 0.212 -0.717 -0.909 -0.151 0.003 -0.051 0.000
H 2.133 -1.129 -0.550 2.133 -1.129 -0.550 0.011 0.008 0.010 0.000
H 1.528 -0.281 1.900 1.528 -0.281 1.900 -0.016 0.000 0.011 0.000
H 2.000 1.092 0.902 2.000 1.092 0.902 -0.007 0.017 0.000 0.000
H -0.716 1.350 1.563 -0.716 1.350 1.563 -0.396 -0.002 -0.198 0.000
H -2.857 1.167 0.274 -2.857 1.167 0.274 2.902 -1.528 -0.758 0.000
H -1.044 -1.355 -2.409 -1.044 -1.355 -2.409 0.108 -0.058 -0.031 0.000

Sum of the work: 1.373 eV. Energy above the relaxed shape: 1.502 eV

O=C(O)[C@H]1COC(=O)[C@@H]1F

15
positions, relaxed positions, forces, work
O -0.634 0.883 1.996 -0.670 0.871 2.034 1.064 -0.880 -1.002 -0.033
C -0.077 1.273 0.961 -0.184 1.274 1.011 -4.632 1.130 5.736 0.392
O 0.137 2.559 0.917 0.171 2.551 0.808 5.261 -4.603 -11.717 0.746
C 0.043 0.451 -0.172 0.123 0.403 -0.177 4.232 -1.990 -2.707 0.224
C 1.266 -0.567 0.116 1.239 -0.605 0.129 -6.051 -2.202 2.096 0.137
O 1.048 -1.673 -0.757 1.011 -1.712 -0.756 -1.269 -0.580 -0.639 0.034
C -0.280 -1.712 -1.203 -0.271 -1.709 -1.196 1.272 -0.943 -1.794 -0.002
O -0.703 -2.481 -2.046 -0.711 -2.501 -1.967 0.926 1.446 2.096 0.065
C -0.970 -0.548 -0.571 -1.003 -0.545 -0.534 -2.628 -0.332 2.749 0.094
F -1.885 0.002 -1.407 -1.926 0.005 -1.375 -0.423 -0.046 -0.300 0.004
H -0.109 3.012 1.560 -0.050 3.035 1.614 -3.612 5.521 9.553 0.215
H 0.344 1.001 -1.055 0.379 1.006 -1.046 -0.080 0.301 -0.186 -0.001
H 2.152 -0.222 -0.086 2.231 -0.218 -0.072 4.796 2.152 -0.948 0.187
H 1.154 -0.922 1.189 1.173 -0.954 1.160 0.330 0.473 -1.208 0.013
H -1.510 -0.925 0.404 -1.508 -0.901 0.366 0.814 0.555 -1.728 0.040

Sum of the work: 2.115 eV. Energy above the relaxed shape: 2.002 eV

CC(=O)/C=C(\O)OC(C)=O

18
positions, relaxed positions, forces, work
C 0.654 2.570 -2.000 0.673 2.547 -2.013 6.768 -3.536 -2.900 0.124
C 1.238 1.624 -0.952 1.188 1.572 -0.994 -9.129 -1.309 -2.681 0.319
O 2.346 1.631 -0.663 2.379 1.614 -0.644 9.167 0.414 2.535 0.172
C 0.318 0.639 -0.416 0.253 0.617 -0.454 -2.587 0.084 -1.092 0.104
C 0.809 -0.276 0.487 0.712 -0.265 0.479 -9.079 0.880 -3.083 0.458
O 1.923 -0.282 0.871 1.946 -0.288 0.904 9.083 0.374 2.543 0.145
O 0.026 -1.238 1.105 0.017 -1.237 1.121 0.092 -0.317 0.390 0.003
C -1.324 -1.546 0.933 -1.306 -1.536 0.882 0.432 0.133 -1.862 0.052
C -1.665 -2.736 1.778 -1.709 -2.661 1.780 -0.818 1.442 1.209 0.073
O -2.055 -1.038 0.113 -2.000 -0.980 0.086 0.780 -0.204 1.149 0.000
H 0.174 2.057 -2.807 0.185 2.015 -2.828 -0.168 -0.707 -0.351 0.018
H -0.006 3.108 -1.592 -0.074 3.193 -1.552 -4.813 4.682 3.100 0.425
H 1.554 3.102 -2.437 1.492 3.148 -2.394 -1.338 -0.110 0.584 0.052
H -0.763 0.605 -0.817 -0.769 0.602 -0.779 2.155 -0.041 1.033 0.013
H 2.471 0.495 0.365 2.403 0.455 0.393 -1.148 -0.797 0.319 0.059
H -1.017 -3.583 1.629 -1.048 -3.510 1.625 -0.004 -0.138 -0.131 -0.005
H -2.728 -2.890 1.669 -2.736 -2.936 1.569 -0.088 -0.674 -0.666 0.049
H -1.650 -2.413 2.828 -1.609 -2.349 2.818 0.694 -0.173 -0.094 0.009

Sum of the work: 2.069 eV. Energy above the relaxed shape: 1.898 eV